Reaction energies, computed (gas phase, 298.15 K, ±0.8 kcal/mol):

reaction: heat of reaction (kcal/mol); Gibbs energy of reaction (kcal/mol)
CC(C)(C)C1(B(O)O)CCCC1CO + C = CC(C)C + CC1(B(O)O)CCCC1CO: -4.4; -7.1
CC(C)(C)C1(B(O)O)CCCC1CO + C = CC1CCCC1(B(O)O)C(C)(C)C + CO: 7.6; 5.3
CC(C)(C)C1(B(O)O)CCCC1CO = C=C1CCCC1(B(O)O)C(C)(C)C + O: 4.4; -7.4
CC(C)(C)C1(B(O)O)CCCC1CO + ClCl = CC(C)(C)C1(B(O)O)CCC(Cl)C1CO + Cl: -31.3; -30.7